Conformers of CO[C@H]1CC[C@@H](C[C@@H](Cc2cccnc2)[Si](C)(C)C)NC1 (computed, gas phase, atoms numbered as in the SMILES, hydrogens last, machine-learned potential, ±0.4 kJ/mol):

conformer: shape | ΔE (kJ/mol)
- 1: C1-O2-C3-C4 69°; C5-C6-C7-C8 177°; C6-C7-C8-C9 54°; C7-C8-C9-C10 -179°; C8-C9-C10-C11 -117°; O2 on C3 axial; C7 on C6 equatorial | 0.00
- 2: C1-O2-C3-C4 163°; C5-C6-C7-C8 179°; C6-C7-C8-C9 80°; C7-C8-C9-C10 -60°; C8-C9-C10-C11 117°; O2 on C3 axial; C7 on C6 equatorial | 0.54
- 3: C1-O2-C3-C4 163°; C5-C6-C7-C8 177°; C6-C7-C8-C9 53°; C7-C8-C9-C10 -178°; C8-C9-C10-C11 -116°; O2 on C3 axial; C7 on C6 equatorial | 0.85
- 4: C1-O2-C3-C4 66°; C5-C6-C7-C8 -59°; C6-C7-C8-C9 176°; C7-C8-C9-C10 -59°; C8-C9-C10-C11 -69°; O2 on C3 axial; C7 on C6 equatorial | 3.22
- 5: C1-O2-C3-C4 164°; C5-C6-C7-C8 -171°; C6-C7-C8-C9 -75°; C7-C8-C9-C10 -53°; C8-C9-C10-C11 121°; O2 on C3 axial; C7 on C6 equatorial | 3.85